## Enthalpies of isomers, computed (isolated molecules, 298.15 K)

### C10H16Si (±0.5 kcal/mol)

isomer: enthalpy above the lowest of these (kcal/mol)
CC[SiH2]Cc1ccc(C)cc1: 0.0
CC(C)C[SiH2]c1ccccc1: 3.4
CC[SiH2]CCc1ccccc1: 3.5

### C8H13NO2 (±0.5 kcal/mol)

C[C@H]1CCC(=O)[C@@H](C(N)=O)C1: 0.0
C=C[C@H]1CCN(C(=O)OC)C1: 27.3
CC(=O)N[C@H](C=O)CC1CC1: 35.2
C=CC[C@](O)(C#N)CCCO: 43.3
NCCOC(=O)/C=C/C1CC1: 49.4
C#CCCC(=O)NCCCO: 51.7
C1N[C@H]2OC[C@H]3CC[C@H]3[C@H]2O1: 57.4
C=CCC/N=C(\CC=O)OC: 57.9
C=CCN(C)C(=O)C[C@H]1CO1: 61.7
CC#CCC(=O)OCN(C)C: 62.4
CC(C)[C@H]1CCC=C1[N+](=O)[O-]: 89.0
CC(C)(C)C=C=CC[N+](=O)[O-]: 114.0

### C10H14N2OS (±0.2 kcal/mol)

CO/C(CS)=N/Cc1ccc(N)cc1: 0.0
CO/C(CS)=N\Cc1ccc(N)cc1: 4.6

### C4H8BClO4 (±0.5 kcal/mol)

O=C(O)CC[C@H](Cl)B(O)O: 0.0
O=C(O)[C@H](CCl)CB(O)O: 0.3
CC(=O)O[C@H](Cl)CB(O)O: 6.1
CC(=O)O[C@H](CCl)B(O)O: 9.2